Tautomeric equilibria, computed (gas phase, 298.15 K, ±0.6 kcal/mol)

tautomer A: tautomer B; ΔH (A to B) (kcal/mol); ΔG (A to B) (kcal/mol)
- CCC(=CO)NC(=O)c1ccccc1: CCC(C=O)NC(=O)c1ccccc1; -5.4; -6.3
- CCC(=CO)N=C(O)c1ccccc1: CCC(C=O)NC(=O)c1ccccc1; -16.7; -16.9
- CCC(C=O)N=C(O)c1ccccc1: CCC(C=O)NC(=O)c1ccccc1; -13.3; -13.8